**Isomers, calculated (gas phase, 298.15 K, from a machine-learned potential, ±0.2 kcal/mol)**

C14H12N2O:

isomer: ΔH relative to the lowest isomer listed (kcal/mol)
- C=C[C@@H](C#N)OC/C=C\c1ccc(C#N)cc1: 1.6
- C=C[C@@H](C#N)OC/C=C/c1ccc(C#N)cc1: 0.0

C8H11NO4:

- CC(=O)N[C@@H](O)/C=C\C(=O)[C@@H]1CO1: 2.0
- CC(=O)N[C@@H](O)/C=C\C(=O)[C@H]1CO1: 0.8
- CC(=O)N[C@@H](O)/C=C/C(=O)[C@@H]1CO1: 0.1
- CC(=O)N[C@@H](O)/C=C/C(=O)[C@H]1CO1: 0.0